Reaction enthalpies from bond strengths, calculated (isolated molecules, 298.15 K, bond dissociation enthalpies in kJ/mol, machine-learned potential, ±2 kJ/mol)

NC(=O)CC1CO1 + hydrogen sulfide, S → SCC1CO1 + formamide, NC=O
Broken: C-C in NC(=O)CC1CO1 361, S-H in hydrogen sulfide, S 380
Formed: C-S in SCC1CO1 304, C-H in formamide, NC=O 393
ΔH = 741 - 697 = 44 kJ/mol

NC(=O)Cc1ccc(Cl)cc1 + methane, C → acetamide, CC(N)=O + Cc1ccc(Cl)cc1
Broken: C-C in NC(=O)Cc1ccc(Cl)cc1 314, C-H in methane, C 438
Formed: C-C in acetamide, CC(N)=O 367, C-H in Cc1ccc(Cl)cc1 374
ΔH = 752 - 741 = 11 kJ/mol

NC(=O)Cc1ccc(N)cc1 + water, O → Nc1ccc(CC(=O)NO)cc1 + hydrogen, [H][H]
Broken: N-H in NC(=O)Cc1ccc(N)cc1 472, O-H in water, O 496
Formed: N-O in Nc1ccc(CC(=O)NO)cc1 299, H-H in hydrogen, [H][H] 435
ΔH = 968 - 734 = 234 kJ/mol

NC(=O)Cc1ccncc1 + hydrogen sulfide, S → NC(=O)CS + pyridine, c1ccncc1
Broken: C-C in NC(=O)Cc1ccncc1 412, S-H in hydrogen sulfide, S 380
Formed: C-S in NC(=O)CS 299, C-H in pyridine, c1ccncc1 468
ΔH = 792 - 767 = 25 kJ/mol

C#CCC(=O)N(C)C + hydrogen fluoride, F → C#CCC(=O)F + dimethylamine, CNC
Broken: C-N in C#CCC(=O)N(C)C 383, F-H in hydrogen fluoride, F 570
Formed: C-F in C#CCC(=O)F 505, N-H in dimethylamine, CNC 393
ΔH = 953 - 898 = 55 kJ/mol

C#CCC(=O)N(C)CC + chlorine, ClCl → hydrogen chloride, Cl + C#CCC(=O)N(CC)CCl
Broken: H-C in C#CCC(=O)N(C)CC 386, Cl-Cl in chlorine, ClCl 242
Formed: H-Cl in hydrogen chloride, Cl 431, C-Cl in C#CCC(=O)N(CC)CCl 327
ΔH = 628 - 758 = -130 kJ/mol

C#CCC(=O)N(C)CC#C + hydrogen sulfide, S → C#CCS + C#CCC(=O)NC
Broken: C-N in C#CCC(=O)N(C)CC#C 322, S-H in hydrogen sulfide, S 380
Formed: C-S in C#CCS 257, N-H in C#CCC(=O)NC 458
ΔH = 702 - 715 = -13 kJ/mol

C#CCC(=O)N(C)CC(=O)O + hydrogen chloride, Cl → O=C(O)CCl + C#CCC(=O)NC
Broken: C-N in C#CCC(=O)N(C)CC(=O)O 357, Cl-H in hydrogen chloride, Cl 431
Formed: C-Cl in O=C(O)CCl 317, N-H in C#CCC(=O)NC 458
ΔH = 788 - 775 = 13 kJ/mol